## Computed enthalpies of isomers (isolated molecules, 298.15 K, from a machine-learned potential, ±1.6 kJ/mol)

### C7H5N3O

isomer	enthalpy above the lowest of these (kJ/mol)
N#Cc1ccnc(C(N)=O)c1	0
N#Cc1cccnc1C(N)=O	12
N#Cc1cc(C(N)=O)ccn1	24
CC(=O)c1cnc(C#N)cn1	106
C#Cc1cnc(C(N)=O)cn1	169

### C17H16O

isomer	enthalpy above the lowest of these (kJ/mol)
O=CC/C=C\c1cccc(Cc2ccccc2)c1	0
O=CC/C=C/c1cccc(Cc2ccccc2)c1	2